Isomers (calculated, isolated molecules, 298.15 K)

**C15H13N (±1.1 kJ/mol)**

isomer: enthalpy above the lowest of these (kJ/mol)
- C(/C=C/c1ccncc1)=C\c1ccccc1: 0
- C(=C/c1ccccc1)/C=C/c1ccncc1: 9
- C(=C/c1ccncc1)/C=C/c1ccccc1: 10
- C(/C=C\c1ccncc1)=C/c1ccccc1: 19

**C9H15NO2 (±2 kJ/mol)**

- C1C[C@@H]2O[C@@H]2[C@@H]2COCC[C@H]2N1: 0
- O/N=C/[C@@H]1CC[C@@]2(O)CC[C@H]2C1: 48